Bonds broken and formed, calculated (isolated molecules, 298.15 K, bond dissociation enthalpies in kJ/mol, ±3 kJ/mol):

CC(C)(C)c1ccc2cc(O)oc2c1 + chloromethane, CCl → COc1cc2ccc(C(C)(C)C)cc2o1 + hydrogen chloride, Cl
Broken: O-H in CC(C)(C)c1ccc2cc(O)oc2c1 281.5, C-Cl in chloromethane, CCl 349.7
Formed: O-C in COc1cc2ccc(C(C)(C)C)cc2o1 190.1, H-Cl in hydrogen chloride, Cl 431.1
ΔH = 631.2 - 621.2 = 10.0 kJ/mol

O=[N+]([O-])c1ccc(C2=NNCC2)cc1 + chlorine, ClCl → O=[N+]([O-])c1ccc(C2=NNCC2Cl)cc1 + hydrogen chloride, Cl
Broken: C-H in O=[N+]([O-])c1ccc(C2=NNCC2)cc1 345.5, Cl-Cl in chlorine, ClCl 242.0
Formed: C-Cl in O=[N+]([O-])c1ccc(C2=NNCC2Cl)cc1 275.8, H-Cl in hydrogen chloride, Cl 431.1
ΔH = 587.5 - 706.9 = -119.4 kJ/mol